Computed proton affinities (isolated molecules, 298.15 K, ±0.02 eV)

N#CC=C(C1CC1)[N+](=O)[O-]:

{"ion_formed": "[NH+]#CC=C(C1CC1)[N+](=O)[O-]", "atom": "N", "proton_affinity_ev": 8.222}

N#CC=C(c1ccc(Cl)cc1)C1CC1:

{"ion_formed": "[NH+]#CC=C(c1ccc(Cl)cc1)C1CC1", "atom": "N", "proton_affinity_ev": 8.766}

N#CCC(=CO)C1CC1:

{"ion_formed": "[NH+]#CCC(=CO)C1CC1", "atom": "N", "proton_affinity_ev": 8.499}
{"ion_formed": "N#CCC(=C[OH2+])C1CC1", "atom": "O", "proton_affinity_ev": 7.880}